Reaction enthalpies from bond strengths, calculated (isolated molecules, 298.15 K, bond dissociation enthalpies in kcal/mol, ±0.5 kcal/mol)

CN(C)c1ccc(N)o1 + Cl (hydrogen chloride) → CN(C)c1oc(N)cc1Cl + [H][H] (hydrogen)
Broken: C-H in CN(C)c1ccc(N)o1 115.2, Cl-H in Cl (hydrogen chloride) 103.0
Formed: C-Cl in CN(C)c1oc(N)cc1Cl 95.0, H-H in [H][H] (hydrogen) 104.1
ΔH = 218.2 - 199.1 = 19.1 kcal/mol